Bond dissociation enthalpies, calculated (isolated molecules, 298.15 K, from a machine-learned potential, ±2 kJ/mol):

C#CCN=CCNC(C)=O

{"bond": "C-N", "radicals_formed": "C#C[CH2] + CC(=O)NCC=[N]", "bond_dissociation_enthalpy_kj_per_mol": 268}
{"bond": "C-H", "radicals_formed": "C#CCN=C[CH]NC(C)=O + [H]", "bond_dissociation_enthalpy_kj_per_mol": 332}
{"bond": "C-H", "radicals_formed": "C#C[CH]N=CCNC(C)=O + [H]", "bond_dissociation_enthalpy_kj_per_mol": 344}
{"bond": "C-C", "radicals_formed": "[CH]=NCC#C + [CH2]NC(C)=O", "bond_dissociation_enthalpy_kj_per_mol": 361}
{"bond": "C-N", "radicals_formed": "C#CCN=C[CH2] + CC([NH])=O", "bond_dissociation_enthalpy_kj_per_mol": 362}
{"bond": "C-C", "radicals_formed": "C#CCN=CCN[C]=O + [CH3]", "bond_dissociation_enthalpy_kj_per_mol": 372}
{"bond": "C-N", "radicals_formed": "C#CCN=CC[NH] + C[C]=O", "bond_dissociation_enthalpy_kj_per_mol": 410}
{"bond": "C-H", "radicals_formed": "C#CCN=CCNC([CH2])=O + [H]", "bond_dissociation_enthalpy_kj_per_mol": 412}
{"bond": "C-H", "radicals_formed": "C#CCN=[C]CNC(C)=O + [H]", "bond_dissociation_enthalpy_kj_per_mol": 416}
{"bond": "N-H", "radicals_formed": "C#CCN=CC[N]C(C)=O + [H]", "bond_dissociation_enthalpy_kj_per_mol": 465}
{"bond": "C-C", "radicals_formed": "[C]#C + [CH2]N=CCNC(C)=O", "bond_dissociation_enthalpy_kj_per_mol": 466}
{"bond": "C-H", "radicals_formed": "[C]#CCN=CCNC(C)=O + [H]", "bond_dissociation_enthalpy_kj_per_mol": 559}

C#CCN=CCO

{"bond": "C-N", "radicals_formed": "C#C[CH2] + [N]=CCO", "bond_dissociation_enthalpy_kj_per_mol": 270}
{"bond": "C-H", "radicals_formed": "C#CCN=C[CH]O + [H]", "bond_dissociation_enthalpy_kj_per_mol": 330}
{"bond": "C-H", "radicals_formed": "C#C[CH]N=CCO + [H]", "bond_dissociation_enthalpy_kj_per_mol": 336}
{"bond": "C-O", "radicals_formed": "C#CCN=C[CH2] + [OH]", "bond_dissociation_enthalpy_kj_per_mol": 356}
{"bond": "C-C", "radicals_formed": "[CH]=NCC#C + [CH2]O", "bond_dissociation_enthalpy_kj_per_mol": 375}
{"bond": "C-H", "radicals_formed": "C#CCN=[C]CO + [H]", "bond_dissociation_enthalpy_kj_per_mol": 416}
{"bond": "O-H", "radicals_formed": "C#CCN=CC[O] + [H]", "bond_dissociation_enthalpy_kj_per_mol": 454}
{"bond": "C-C", "radicals_formed": "[C]#C + [CH2]N=CCO", "bond_dissociation_enthalpy_kj_per_mol": 466}
{"bond": "C-H", "radicals_formed": "[C]#CCN=CCO + [H]", "bond_dissociation_enthalpy_kj_per_mol": 559}